Calculated conformers (isolated molecules, atoms numbered as in the SMILES, hydrogens last, ±0.1 kcal/mol):

CC(C)[C@@H](C)CF

| conformer | shape | relative energy (kcal/mol) |
| --- | --- | --- |
| 1 | C1-C2-C4-C5 67°; C2-C4-C6-F7 56° | 0.00 |
| 2 | C1-C2-C4-C5 180°; C2-C4-C6-F7 -59° | 0.16 |
| 3 | C1-C2-C4-C5 67°; C2-C4-C6-F7 -75° | 0.88 |
| 4 | C1-C2-C4-C5 -177°; C2-C4-C6-F7 76° | 1.06 |

CC(C)[C@@H](C)CS

| conformer | shape | relative energy (kcal/mol) |
| --- | --- | --- |
| 1 | C1-C2-C4-C5 -179°; C2-C4-C6-S7 -62°; C4-C6-S7-H21 73° | 0.00 |
| 2 | C1-C2-C4-C5 -60°; C2-C4-C6-S7 167°; C4-C6-S7-H21 -65° | 0.24 |
| 3 | C1-C2-C4-C5 -68°; C2-C4-C6-S7 169°; C4-C6-S7-H21 -65° | 0.47 |
| 4 | C1-C2-C4-C5 65°; C2-C4-C6-S7 165°; C4-C6-S7-H21 -179° | 1.03 |
| 5 | C1-C2-C4-C5 166°; C2-C4-C6-S7 167°; C4-C6-S7-H21 -177° | 1.11 |

CC(C)C[C@@H](C)Br

| conformer | shape | relative energy (kcal/mol) |
| --- | --- | --- |
| 1 | C1-C2-C4-C5 -179°; C2-C4-C5-C6 179° | 0.00 |
| 2 | C1-C2-C4-C5 -179°; C2-C4-C5-C6 61° | 0.72 |
| 3 | C1-C2-C4-C5 93°; C2-C4-C5-C6 -55° | 2.60 |
| 4 | C1-C2-C4-C5 61°; C2-C4-C5-C6 150° | 2.62 |
| 5 | C1-C2-C4-C5 -64°; C2-C4-C5-C6 153° | 3.25 |

CC(C)C[C@@H](C)C(=O)N=[N+]=[N-]

| conformer | shape | relative energy (kcal/mol) |
| --- | --- | --- |
| 1 | C1-C2-C4-C5 -60°; C2-C4-C5-C6 -177°; C4-C5-C7-O8 118°; C5-C7-N9-N10 -180° | 0.00 |
| 2 | C1-C2-C4-C5 -61°; C2-C4-C5-C6 180°; C4-C5-C7-O8 -49°; C5-C7-N9-N10 178° | 0.05 |
| 3 | C1-C2-C4-C5 58°; C2-C4-C5-C6 61°; C4-C5-C7-O8 -104°; C5-C7-N9-N10 -177° | 0.32 |
| 4 | C1-C2-C4-C5 179°; C2-C4-C5-C6 58°; C4-C5-C7-O8 -24°; C5-C7-N9-N10 177° | 0.78 |
| 5 | C1-C2-C4-C5 -62°; C2-C4-C5-C6 -52°; C4-C5-C7-O8 -129°; C5-C7-N9-N10 179° | 1.07 |

CC(C)C[C@@H](C)C(=O)O

| conformer | shape | relative energy (kcal/mol) |
| --- | --- | --- |
| 1 | C1-C2-C4-C5 -61°; C2-C4-C5-C6 178°; C4-C5-C7-O8 -43°; C5-C7-O9-H23 177° | 0.00 |
| 2 | C1-C2-C4-C5 -60°; C2-C4-C5-C6 -176°; C4-C5-C7-O8 117°; C5-C7-O9-H23 179° | 0.16 |
| 3 | C1-C2-C4-C5 59°; C2-C4-C5-C6 160°; C4-C5-C7-O8 -39°; C5-C7-O9-H23 176° | 0.61 |
| 4 | C1-C2-C4-C5 -180°; C2-C4-C5-C6 59°; C4-C5-C7-O8 -23°; C5-C7-O9-H23 177° | 0.76 |
| 5 | C1-C2-C4-C5 -66°; C2-C4-C5-C6 163°; C4-C5-C7-O8 -43°; C5-C7-O9-H23 177° | 1.29 |

CC(C)C[C@@H](C)C(=O)OO

| conformer | shape | relative energy (kcal/mol) |
| --- | --- | --- |
| 1 | C1-C2-C4-C5 -61°; C2-C4-C5-C6 -178°; C4-C5-C7-O8 -63°; C5-C7-O9-O10 -179°; C7-O9-O10-H24 -1°; hydrogen bond O10-H···O8 1.83 Å | 0.00 |
| 2 | C1-C2-C4-C5 -176°; C2-C4-C5-C6 162°; C4-C5-C7-O8 -47°; C5-C7-O9-O10 177°; C7-O9-O10-H24 0°; hydrogen bond O10-H···O8 1.83 Å | 0.80 |
| 3 | C1-C2-C4-C5 180°; C2-C4-C5-C6 59°; C4-C5-C7-O8 -75°; C5-C7-O9-O10 -178°; C7-O9-O10-H24 -1°; hydrogen bond O10-H···O8 1.83 Å | 0.92 |
| 4 | C1-C2-C4-C5 178°; C2-C4-C5-C6 -175°; C4-C5-C7-O8 118°; C5-C7-O9-O10 179°; C7-O9-O10-H24 1°; hydrogen bond O10-H···O8 1.83 Å | 1.10 |
| 5 | C1-C2-C4-C5 63°; C2-C4-C5-C6 165°; C4-C5-C7-O8 -50°; C5-C7-O9-O10 178°; C7-O9-O10-H24 0°; hydrogen bond O10-H···O8 1.83 Å | 1.40 |